Calculated positions (Å), relaxed molecules. Atoms in no particular order

12
C4H6N2
C 0.796 -0.740 0.434
C -0.087 0.460 0.410
H 0.576 -1.524 1.141
H -0.923 0.454 1.102
C -1.340 -1.395 -0.775
N -2.281 -2.068 -0.802
H 1.835 -0.583 0.192
H -0.154 2.371 -0.266
H 0.233 -0.242 -1.657
N 0.532 1.705 0.063
H 0.992 2.111 0.867
C -0.179 -0.551 -0.709

Bonds of each atom but hydrogen, with their lengths:
C1: C2 1.490, H3 1.078, H7 1.078, C12 1.514
C2: C1 1.490, H4 1.085, N10 1.433, C12 1.511
C5: N6 1.157, C12 1.437
N6: C5 1.157
N10: C2 1.433, H8 1.011, H11 1.011
C12: C1 1.514, C2 1.511, C5 1.437, H9 1.079

Triple bond: C5#N6

SMILES: N#C[C@@H]1C[C@H]1N

Atoms in the order of the SMILES: N6, C5, C12, C1, C2, N10

16
C3H7NO3SSi
C -1.360 1.290 1.070
H 1.933 -3.020 -1.754
C -0.147 0.581 0.489
H -1.535 2.242 0.578
S -0.035 0.783 -1.256
H -2.227 0.641 1.003
O -0.403 2.525 2.764
Si 0.766 -2.122 -1.664
O -1.615 0.807 3.321
O 0.622 -0.059 1.157
H -0.067 -2.272 -2.872
H 1.778 -0.009 -2.520
H 2.083 -0.180 -0.785
N -1.112 1.565 2.511
H -0.033 -2.437 -0.470
C 1.349 -0.334 -1.574

Bonds of each atom but hydrogen, with their lengths:
C1: C3 1.520, H4 1.086, H6 1.085, N14 1.488
C3: C1 1.520, S5 1.760, O10 1.203
S5: C3 1.760, C16 1.807
O7: N14 1.220
Si8: H2 1.475, H11 1.475, H15 1.471, C16 1.883
O9: N14 1.218
O10: C3 1.203
N14: C1 1.488, O7 1.220, O9 1.218
C16: S5 1.807, Si8 1.883, H12 1.088, H13 1.089

Double bonds: C3=O10, O7=N14

SMILES: O=C(C[N+](=O)[O-])SC[SiH3]

Atoms in the order of the SMILES: O10, C3, C1, N14, O7, O9, S5, C16, Si8

32
C14H14ClNO2
C 1.484 -0.210 -3.337
C -1.885 0.606 2.284
C -3.508 -1.421 -0.179
C 1.067 1.886 0.392
C -2.722 -2.415 0.299
H -0.578 -0.748 -3.107
H -2.745 1.191 2.604
H -1.217 -2.316 1.978
H 2.050 2.086 0.816
C -1.961 -1.839 1.366
C 1.217 1.134 -0.915
H 0.574 2.841 0.219
C 0.188 1.135 1.351
C -2.344 -0.540 1.454
H -1.377 0.213 3.165
H 3.287 1.645 -1.172
H 2.656 0.497 2.381
H -2.693 -3.430 -0.058
C 2.435 1.125 -1.592
C 0.261 -0.219 -2.679
O -3.293 -0.269 0.512
C 2.577 0.459 -2.804
H -0.819 0.452 -0.957
H 2.194 -1.213 2.398
H 2.385 -0.375 0.847
H -4.245 -1.370 -0.958
Cl 1.651 -1.048 -4.844
H 3.520 0.453 -3.330
N -1.023 1.484 1.489
C 0.134 0.455 -1.472
O 0.672 0.023 1.966
C 2.063 -0.268 1.881

Bonds of each atom but hydrogen, with their lengths:
C1: C20 1.389, C22 1.388, Cl27 1.732
C2: H7 1.088, C14 1.488, H15 1.090, N29 1.465
C3: C5 1.354, O21 1.360, H26 1.074
C4: H9 1.089, C11 1.515, H12 1.089, C13 1.502
C5: C3 1.354, C10 1.432, H18 1.076
C10: C5 1.432, H8 1.075, C14 1.357
C11: C4 1.515, C19 1.394, C30 1.394
C13: C4 1.502, N29 1.268, O31 1.360
C14: C2 1.488, C10 1.357, O21 1.364
C19: C11 1.394, H16 1.083, C22 1.390
C20: C1 1.389, H6 1.080, C30 1.388
O21: C3 1.360, C14 1.364
C22: C1 1.388, C19 1.390, H28 1.080
Cl27: C1 1.732
N29: C2 1.465, C13 1.268
C30: C11 1.394, C20 1.388, H23 1.083
O31: C13 1.360, C32 1.424
C32: H17 1.089, H24 1.085, H25 1.088, O31 1.424

Double bond: C13=N29
Aromatic bonds: C1:C20, C1:C22, C3:C5, C3:O21, C5:C10, C10:C14, C11:C19, C11:C30, C14:O21, C19:C22, C20:C30

SMILES: CO/C(Cc1ccc(Cl)cc1)=N\Cc1ccco1

Atoms in the order of the SMILES: C32, O31, C13, C4, C11, C19, C22, C1, Cl27, C20, C30, N29, C2, C14, C10, C5, C3, O21

15
C5H6O4
H 2.445 2.563 1.196
H -0.512 -2.171 -0.721
O 0.624 -0.078 -1.007
O -0.468 -0.785 0.826
C 1.949 1.836 0.569
H -1.635 -2.414 0.630
C 1.040 0.975 1.071
C -2.262 -0.965 -0.798
C -1.178 -1.669 -0.019
O 2.333 1.896 -0.699
C 0.401 0.022 0.192
H 1.824 1.209 -1.179
H 0.781 0.997 2.116
O -2.497 0.210 -0.715
H -2.845 -1.629 -1.462

Bonds of each atom but hydrogen, with their lengths:
O3: C11 1.224
O4: C9 1.414, C11 1.345
C5: H1 1.081, C7 1.349, O10 1.326
C7: C5 1.349, C11 1.445, H13 1.077
C8: C9 1.509, O14 1.201, H15 1.105
C9: H2 1.090, O4 1.414, H6 1.089, C8 1.509
O10: C5 1.326, H12 0.981
C11: O3 1.224, O4 1.345, C7 1.445
O14: C8 1.201

Double bonds: O3=C11, C5=C7, C8=O14

SMILES: O=CCOC(=O)/C=C\O

Atoms in the order of the SMILES: O14, C8, C9, O4, C11, O3, C7, C5, O10